**Enthalpies of isomers of C6H9NO4, calculated (isolated molecules, 298.15 K, machine-learned potential, ±0.2 kcal/mol)**

isomer: ΔH relative to the lowest isomer listed (kcal/mol)
CC(=O)O[C@@H](C[C@H]1CO1)N=O: 0.0
CC(=O)O[C@@H](C[C@@H]1CO1)N=O: 0.7